## Acidities (calculated, isolated molecules, 298.15 K, ±2 kJ/mol)

### COOC1CCCC(CN)C1

{"ion_formed": "COOC1CCCC(C[NH-])C1", "atom": "N", "deprotonation_enthalpy_kj_per_mol": 1642}

### COOC1CCCC(O)C1

{"ion_formed": "COOC1CCCC([O-])C1", "atom": "O", "deprotonation_enthalpy_kj_per_mol": 1545}

### CS(=O)(=O)C1CCCC(Br)C1

{"ion_formed": "CS(=O)(=O)[C-]1CCCC(Br)C1", "atom": "C", "deprotonation_enthalpy_kj_per_mol": 1510}
{"ion_formed": "[CH2-]S(=O)(=O)C1CCCC(Br)C1", "atom": "C", "deprotonation_enthalpy_kj_per_mol": 1510}

### CS(=O)(=O)C1CCCC(C(=O)N=[N+]=[N-])C1

{"ion_formed": "CS(=O)(=O)C1CCC[C-](C(=O)N=[N+]=[N-])C1", "atom": "C", "deprotonation_enthalpy_kj_per_mol": 1449}
{"ion_formed": "[CH2-]S(=O)(=O)C1CCCC(C(=O)N=[N+]=[N-])C1", "atom": "C", "deprotonation_enthalpy_kj_per_mol": 1512}
{"ion_formed": "CS(=O)(=O)[C-]1CCCC(C(=O)N=[N+]=[N-])C1", "atom": "C", "deprotonation_enthalpy_kj_per_mol": 1520}

### CS(=O)(=O)C1CCCC(C(=O)O)C1

{"ion_formed": "CS(=O)(=O)C1CCCC(C(=O)[O-])C1", "atom": "O", "deprotonation_enthalpy_kj_per_mol": 1392}
{"ion_formed": "CS(=O)(=O)C1CCC[C-](C(=O)O)C1", "atom": "C", "deprotonation_enthalpy_kj_per_mol": 1495}
{"ion_formed": "[CH2-]S(=O)(=O)C1CCCC(C(=O)O)C1", "atom": "C", "deprotonation_enthalpy_kj_per_mol": 1521}
{"ion_formed": "CS(=O)(=O)[C-]1CCCC(C(=O)O)C1", "atom": "C", "deprotonation_enthalpy_kj_per_mol": 1526}

### CS(=O)(=O)C1CCCC(C(F)(F)F)C1

{"ion_formed": "[CH2-]S(=O)(=O)C1CCCC(C(F)(F)F)C1", "atom": "C", "deprotonation_enthalpy_kj_per_mol": 1508}
{"ion_formed": "CS(=O)(=O)[C-]1CCCC(C(F)(F)F)C1", "atom": "C", "deprotonation_enthalpy_kj_per_mol": 1514}

### CS(=O)(=O)C1CCCC(C(N)=O)C1

{"ion_formed": "CS(=O)(=O)C1CCCC(C([NH-])=O)C1", "atom": "N", "deprotonation_enthalpy_kj_per_mol": 1452}
{"ion_formed": "CS(=O)(=O)[C-]1CCCC(C(N)=O)C1", "atom": "C", "deprotonation_enthalpy_kj_per_mol": 1491}
{"ion_formed": "[CH2-]S(=O)(=O)C1CCCC(C(N)=O)C1", "atom": "C", "deprotonation_enthalpy_kj_per_mol": 1510}
{"ion_formed": "CS(=O)(=O)C1CCC[C-](C(N)=O)C1", "atom": "C", "deprotonation_enthalpy_kj_per_mol": 1521}